**Conformers, calculated (gas phase, atoms numbered as in the SMILES, hydrogens last, ±0.4 kJ/mol)**

C=CCC(=O)OC(=O)CC(=O)OC

| conformer | shape | energy above the lowest (kJ/mol) |
| --- | --- | --- |
| 1 | C1-C2-C3-C4 -128°; C2-C3-C4-O5 -8°; C3-C4-O6-C7 156°; C4-O6-C7-O8 161°; O6-C7-C9-C10 -47° | 0.0 |
| 2 | C1-C2-C3-C4 -126°; C2-C3-C4-O5 -1°; C3-C4-O6-C7 -157°; C4-O6-C7-O8 -160°; O6-C7-C9-C10 44° | 0.1 |
| 3 | C1-C2-C3-C4 -112°; C2-C3-C4-O5 63°; C3-C4-O6-C7 54°; C4-O6-C7-O8 15°; O6-C7-C9-C10 79° | 5.9 |
| 4 | C1-C2-C3-C4 -118°; C2-C3-C4-O5 -134°; C3-C4-O6-C7 51°; C4-O6-C7-O8 13°; O6-C7-C9-C10 -46° | 7.1 |
| 5 | C1-C2-C3-C4 -8°; C2-C3-C4-O5 -20°; C3-C4-O6-C7 156°; C4-O6-C7-O8 159°; O6-C7-C9-C10 -48° | 7.6 |

C=CCC(=O)OC(=O)CC(C)(C)C

| conformer | shape | energy above the lowest (kJ/mol) |
| --- | --- | --- |
| 1 | C1-C2-C3-C4 -117°; C2-C3-C4-O5 -135°; C3-C4-O6-C7 52°; C4-O6-C7-O8 12°; O6-C7-C9-C10 -95° | 0.0 |
| 2 | C1-C2-C3-C4 127°; C2-C3-C4-O5 27°; C3-C4-O6-C7 -45°; C4-O6-C7-O8 -10°; O6-C7-C9-C10 -98° | 2.5 |
| 3 | C1-C2-C3-C4 130°; C2-C3-C4-O5 18°; C3-C4-O6-C7 178°; C4-O6-C7-O8 120°; O6-C7-C9-C10 -95° | 2.8 |
| 4 | C1-C2-C3-C4 -118°; C2-C3-C4-O5 -76°; C3-C4-O6-C7 -175°; C4-O6-C7-O8 -105°; O6-C7-C9-C10 -176° | 3.1 |
| 5 | C1-C2-C3-C4 -130°; C2-C3-C4-O5 -9°; C3-C4-O6-C7 172°; C4-O6-C7-O8 124°; O6-C7-C9-C10 -86° | 3.3 |

C=CCC(=O)OC(=O)CC(C)=O

| conformer | shape | energy above the lowest (kJ/mol) |
| --- | --- | --- |
| 1 | C1-C2-C3-C4 -128°; C2-C3-C4-O5 -12°; C3-C4-O6-C7 157°; C4-O6-C7-O8 164°; O6-C7-C9-C10 -46° | 0.0 |
| 2 | C1-C2-C3-C4 -130°; C2-C3-C4-O5 -13°; C3-C4-O6-C7 156°; C4-O6-C7-O8 165°; O6-C7-C9-C10 -48° | 0.1 |
| 3 | C1-C2-C3-C4 116°; C2-C3-C4-O5 135°; C3-C4-O6-C7 -48°; C4-O6-C7-O8 -20°; O6-C7-C9-C10 -173° | 5.3 |
| 4 | C1-C2-C3-C4 -119°; C2-C3-C4-O5 -133°; C3-C4-O6-C7 47°; C4-O6-C7-O8 16°; O6-C7-C9-C10 -179° | 7.3 |
| 5 | C1-C2-C3-C4 -128°; C2-C3-C4-O5 -10°; C3-C4-O6-C7 -173°; C4-O6-C7-O8 -145°; O6-C7-C9-C10 149° | 9.3 |